**Reaction energies, calculated (gas phase, 298.15 K, ±2 kJ/mol)**

reaction: reaction enthalpy (kJ/mol); ΔG (kJ/mol); log10 K
OCCC(Br)CO + N (ammonia) = NC(CO)CCO + Br (hydrogen bromide): 18; 21; -3.7
OCCC(Br)CO + ClCl (chlorine) = OCCC(Cl)(Br)CO + Cl (hydrogen chloride): -107; -109; 19.2
OCCC(CO)CF + C (methane) = CCO (ethanol) + OCCCCF: 20; 10; -1.7
OCCC(CO)CF = O=CC(CF)CCO + [H][H] (hydrogen): 79; 41; -7.1
OCCCC(F)F + C (methane) = CCC(F)F + CCO (ethanol): 11; 3; -0.6
OCCCC(F)F + ClCl (chlorine) = OC(Cl)CCC(F)F + Cl (hydrogen chloride): -143; -139; 24.3
OCCCC1CCC1 = O=CCCC1CCC1 + [H][H] (hydrogen): 68; 32; -5.6
OCCCC1CCC1 + C (methane) = CC1CCC1 (methylcyclobutane) + CCCO (1-propanol): 12; 4; -0.7
C#CC(Cl)CBr + O (water) = C#CC(O)CBr + Cl (hydrogen chloride): 10; 14; -2.4
C#CC(Cl)CBr + Cl (hydrogen chloride) = C#CC(Cl)CCl + Br (hydrogen bromide): 9; 9; -1.6
C#CCC(C)Cl + C (methane) = C#CCCCl + CC (ethane): 26; 21; -3.7
C#CCC(C)Cl + ClCl (chlorine) = C#CCC(C)(Cl)Cl + Cl (hydrogen chloride): -114; -111; 19.4
C#CCC(Cl)CC = C#CCC=CC + Cl (hydrogen chloride): 66; 20; -3.6
C#CCC(Cl)CC + [H][H] (hydrogen) = C=CCC(Cl)CC: -168; -131; 23.0
C#CCC(Cl)P(C)C + ClCl (chlorine) = C#CC(Cl)C(Cl)P(C)C + Cl (hydrogen chloride): -104; -100; 17.5
C#CCC(Cl)P(C)C + O (water) = C#CCC(O)P(C)C + Cl (hydrogen chloride): 23; 27; -4.8
C#CCC(F)Cl + [H][H] (hydrogen) = C=CCC(F)Cl: -175; -138; 24.1
C#CCC(F)Cl + ClCl (chlorine) = C#CCC(F)(Cl)Cl + Cl (hydrogen chloride): -110; -107; 18.7
C=CCC(C)Cl + [H][H] (hydrogen) = CCCC(C)Cl: -127; -91; 16.0
C=CCC(C)Cl + O (water) = CC(Cl)CCCO: -38; 10; -1.8
C=CCCC(C)Cl + O (water) = C=CCCC(C)O + Cl (hydrogen chloride): 25; 27; -4.7
C=CCCC(C)Cl + [H][H] (hydrogen) = CCCCC(C)Cl: -124; -89; 15.7
CC#CC(Cl)CCO + C (methane) = CC#CC(Cl)CC + CO (methanol): 25; 17; -3.0
CC#CC(Cl)CCO = CC#CC=CCO + Cl (hydrogen chloride): 47; 2; -0.3